# Computed conformers (gas phase, atoms numbered as in the SMILES, hydrogens last, from a machine-learned potential, ±0.1 kcal/mol)

## CN[C@@]12CC[C@H]1C[C@@H](CCCn1cc(F)c(F)n1)C2

{"conformer": "1", "shape": "C1-N2-C3-C4 74°; C7-C8-C9-C10 -60°; C8-C9-C10-C11 176°; C9-C10-C11-N12 -59°; C10-C11-N12-C13 104°", "delta_e_kcal_per_mol": 0.00}
{"conformer": "2", "shape": "C1-N2-C3-C4 75°; C7-C8-C9-C10 -170°; C8-C9-C10-C11 -179°; C9-C10-C11-N12 -61°; C10-C11-N12-C13 103°", "delta_e_kcal_per_mol": 0.50}
{"conformer": "3", "shape": "C1-N2-C3-C4 75°; C7-C8-C9-C10 -61°; C8-C9-C10-C11 178°; C9-C10-C11-N12 179°; C10-C11-N12-C13 93°", "delta_e_kcal_per_mol": 0.84}
{"conformer": "4", "shape": "C1-N2-C3-C4 76°; C7-C8-C9-C10 -175°; C8-C9-C10-C11 80°; C9-C10-C11-N12 -63°; C10-C11-N12-C13 115°", "delta_e_kcal_per_mol": 0.94}
{"conformer": "5", "shape": "C1-N2-C3-C4 80°; C7-C8-C9-C10 -172°; C8-C9-C10-C11 62°; C9-C10-C11-N12 56°; C10-C11-N12-C13 -111°", "delta_e_kcal_per_mol": 1.08}

## CN[C@@]12CC[C@@H]1CCCCC[C@@H]2C(C)(C)C

{"conformer": "1", "shape": "C1-N2-C3-C4 -172°; C11-C12-C13-C14 67°", "delta_e_kcal_per_mol": 0.00}
{"conformer": "2", "shape": "C1-N2-C3-C4 -164°; C11-C12-C13-C14 -53°", "delta_e_kcal_per_mol": 0.50}

## CN[C@@]12CC[C@H]1CCCCC[C@@H]2C(C)(C)C

{"conformer": "1", "shape": "C1-N2-C3-C4 179°; C11-C12-C13-C14 -173°", "delta_e_kcal_per_mol": 0.00}
{"conformer": "2", "shape": "C1-N2-C3-C4 -172°; C11-C12-C13-C14 -53°", "delta_e_kcal_per_mol": 1.53}
{"conformer": "3", "shape": "C1-N2-C3-C4 77°; C11-C12-C13-C14 177°", "delta_e_kcal_per_mol": 1.99}
{"conformer": "4", "shape": "C1-N2-C3-C4 69°; C11-C12-C13-C14 -86°", "delta_e_kcal_per_mol": 2.50}

## CN[C@@]12CCC[C@@H](C(C)C)C[C@@H]1COC[C@@H]2OC(=O)c1ncn[nH]1

{"conformer": "1", "shape": "C1-N2-C3-C4 46°; C6-C7-C8-C9 48°; C15-C16-O17-C18 84°; C16-O17-C18-O19 -2°; O17-C18-C20-N21 -2°; N2 on C3 axial; C4 on C3 equatorial; C11 on C12 axial; O17 on C16 axial", "delta_e_kcal_per_mol": 0.00}
{"conformer": "2", "shape": "C1-N2-C3-C4 76°; C6-C7-C8-C9 48°; C15-C16-O17-C18 81°; C16-O17-C18-O19 -1°; O17-C18-C20-N21 -3°; N2 on C3 axial; C4 on C3 equatorial; C11 on C12 axial; O17 on C16 axial", "delta_e_kcal_per_mol": 0.62}
{"conformer": "3", "shape": "C1-N2-C3-C4 60°; C6-C7-C8-C9 -176°; C15-C16-O17-C18 130°; C16-O17-C18-O19 -4°; O17-C18-C20-N21 180°; N2 on C3 axial; C4 on C3 equatorial; C11 on C12 axial; O17 on C16 axial", "delta_e_kcal_per_mol": 2.66}
{"conformer": "4", "shape": "C1-N2-C3-C4 40°; C6-C7-C8-C9 -62°; C15-C16-O17-C18 85°; C16-O17-C18-O19 2°; O17-C18-C20-N21 1°", "delta_e_kcal_per_mol": 3.22}
{"conformer": "5", "shape": "C1-N2-C3-C4 -170°; C6-C7-C8-C9 63°; C15-C16-O17-C18 134°; C16-O17-C18-O19 -11°; O17-C18-C20-N21 -3°", "delta_e_kcal_per_mol": 5.33}

## CN[C@@]12CCC[C@@H](C(C)C)C[C@@H]1COC[C@H]2OC(=O)c1ncn[nH]1

{"conformer": "1", "shape": "C1-N2-C3-C4 -167°; C6-C7-C8-C9 54°; C15-C16-O17-C18 -82°; C16-O17-C18-O19 1°; O17-C18-C20-N21 3°; N2 on C3 equatorial; C4 on C3 axial; C11 on C12 equatorial; O17 on C16 axial", "delta_e_kcal_per_mol": 0.00}
{"conformer": "2", "shape": "C1-N2-C3-C4 -163°; C6-C7-C8-C9 -171°; C15-C16-O17-C18 -137°; C16-O17-C18-O19 1°; O17-C18-C20-N21 5°; N2 on C3 equatorial; C4 on C3 axial; C11 on C12 equatorial; O17 on C16 axial", "delta_e_kcal_per_mol": 0.55}
{"conformer": "3", "shape": "C1-N2-C3-C4 46°; C6-C7-C8-C9 60°; C15-C16-O17-C18 -89°; C16-O17-C18-O19 1°; O17-C18-C20-N21 -1°; N2 on C3 axial; C4 on C3 equatorial; C11 on C12 axial; O17 on C16 equatorial", "delta_e_kcal_per_mol": 1.26}
{"conformer": "4", "shape": "C1-N2-C3-C4 59°; C6-C7-C8-C9 73°; C15-C16-O17-C18 -85°; C16-O17-C18-O19 1°; O17-C18-C20-N21 0°", "delta_e_kcal_per_mol": 1.49}
{"conformer": "5", "shape": "C1-N2-C3-C4 51°; C6-C7-C8-C9 -46°; C15-C16-O17-C18 -93°; C16-O17-C18-O19 -1°; O17-C18-C20-N21 0°; N2 on C3 equatorial; C4 on C3 axial; C11 on C12 equatorial; O17 on C16 axial", "delta_e_kcal_per_mol": 2.01}

## CN[C@@]12CCC[C@H](C(C)C)C[C@@H]1COC[C@@H]2OC(=O)c1ncn[nH]1

{"conformer": "1", "shape": "C1-N2-C3-C4 -178°; C6-C7-C8-C9 179°; C15-C16-O17-C18 88°; C16-O17-C18-O19 1°; O17-C18-C20-N21 -178°; N2 on C3 equatorial; C4 on C3 axial; C11 on C12 equatorial; O17 on C16 equatorial", "delta_e_kcal_per_mol": 0.00}
{"conformer": "2", "shape": "C1-N2-C3-C4 73°; C6-C7-C8-C9 161°; C15-C16-O17-C18 90°; C16-O17-C18-O19 -2°; O17-C18-C20-N21 -3°", "delta_e_kcal_per_mol": 1.07}
{"conformer": "3", "shape": "C1-N2-C3-C4 61°; C6-C7-C8-C9 44°; C15-C16-O17-C18 86°; C16-O17-C18-O19 1°; O17-C18-C20-N21 0°", "delta_e_kcal_per_mol": 1.26}
{"conformer": "4", "shape": "C1-N2-C3-C4 -48°; C6-C7-C8-C9 -67°; C15-C16-O17-C18 81°; C16-O17-C18-O19 -4°; O17-C18-C20-N21 -3°; hydrogen bond N2-H···O14 2.16 Å", "delta_e_kcal_per_mol": 2.79}
{"conformer": "5", "shape": "C1-N2-C3-C4 49°; C6-C7-C8-C9 74°; C15-C16-O17-C18 85°; C16-O17-C18-O19 -2°; O17-C18-C20-N21 177°; N2 on C3 equatorial; C4 on C3 axial; C11 on C12 equatorial; O17 on C16 equatorial", "delta_e_kcal_per_mol": 2.89}